# Interaction energies (calculated, isolated molecules, molecules kept rigid in the shapes that they have in contact, zero with the same shapes far apart, ±0.4 kJ/mol)

## O/N=C/S and O, H···O

distance (Å)  interaction energy (kJ/mol)
1.54          -8.2
1.74          -28.4
1.94          -32.7
2.14          -30.4
2.34          -25.9
2.64          -18.8
2.94          -13.1
3.44          -7.1
3.94          -3.9
4.94          -1.3
5.94          -0.5
7.94          -0.1

## c1cc[nH+]cc1 and CSSC, H···S

distance (Å)  interaction energy (kJ/mol)
1.83          -44.7
2.03          -66.2
2.23          -71.1
2.43          -68.3
2.63          -62.2
2.93          -52.0
3.23          -42.8
3.73          -31.2
4.23          -23.6
5.23          -14.7
6.23          -9.6
8.23          -5.5

## NN1CCCO1 and O, O···H

distance (Å)  interaction energy (kJ/mol)
1.48          -9.5
1.68          -28.0
1.88          -32.0
2.08          -29.9
2.28          -25.7
2.58          -19.1
2.88          -13.6
3.38          -7.5
3.88          -4.1
4.88          -1.4
5.88          -0.6
7.88          -0.1

## NCC(N)=S and CCO, S···H

distance (Å)  interaction energy (kJ/mol)
2.20          -26.3
2.40          -35.6
2.60          -37.9
2.80          -36.6
3.00          -33.5
3.30          -27.9
3.60          -22.4
4.10          -14.7
4.60          -9.3
5.60          -3.7
6.60          -1.7
8.60          -0.5